**Enthalpies of isomers of C7H10O3S (computed, gas phase, 298.15 K, ±0.5 kcal/mol)**

| isomer | enthalpy above the lowest of these (kcal/mol) |
| --- | --- |
| C#CCC[C@H](C=O)S(C)(=O)=O | 41.4 |
| C#CC[C@H](C=O)CS(C)(=O)=O | 40.2 |
| C=C[C@H](C=O)/C=C/S(C)(=O)=O | 32.0 |
| CC(=O)CSC(=O)C[C@H]1CO1 | 14.2 |
| C=C[C@H]1C(=O)OC[C@@H]1[S@](C)=O | 14.1 |
| OCOCOCc1cccs1 | 10.2 |
| CC(=O)CC1=CCCS1(=O)=O | 4.7 |
| O=C(CS)OC(=O)CC1CC1 | 0.0 |